Calculated geometry (gas phase, Å, at the energy minimum):

19
C6H8ClF3O
F 1.4997 1.1598 -0.7672
C 0.4943 1.4486 -1.6172
C -0.5962 0.0201 0.8747
C -0.5290 0.3496 -1.6686
F -0.0282 2.6135 -1.2104
H -1.1780 0.5675 -2.5150
F 1.0502 1.6580 -2.8129
H -2.0077 1.1016 -0.2884
H 0.0011 -0.5762 -1.8794
C 0.2617 -1.2445 0.8842
H 0.9239 -1.0349 2.9112
C 1.3240 -1.3229 1.9409
Cl -1.7434 -0.1495 2.2469
O 0.0809 -2.1107 0.0601
H 1.7341 -2.3267 1.9796
H 2.1157 -0.6163 1.6852
H 0.0158 0.8836 1.1225
H -2.0374 -0.6397 -0.5387
C -1.3815 0.2189 -0.4074
SMILES: CC(=O)[C@H](Cl)CCC(F)(F)F